**Electron affinities of radicals (computed, isolated molecules, 298.15 K, machine-learned potential, ±2 kJ/mol)**

radical	anion	electron affinity (kJ/mol)
CC(C)NC(=S)N[CH]C#N	CC(C)NC(=S)N[CH-]C#N	213
CC(C)(C)[N]C(=S)NCO	CC(C)(C)[N-]C(=S)NCO	298
CC(C)(C)NC(=S)[N]CO	CC(C)(C)NC(=S)[N-]CO	302
CC(C)[N]C(=S)NCC#N	CC(C)[N-]C(=S)NCC#N	312
CC(C)(C)NC(=S)NC[O]	CC(C)(C)NC(=S)NC[O-]	314
CC(C)NC(=S)[N]CC#N	CC(C)NC(=S)[N-]CC#N	330